## Bond lengths and angles, calculated (isolated molecules, atoms numbered as in the SMILES, hydrogens last)

### C=C[C@H](C[C@@H](C=C)C1CCC1)OC

| bond | length (Å) |
| --- | --- |
| C1=C2 | 1.332 |
| C2-C3 | 1.500 |
| C3-C4 | 1.520 |
| C4-C5 | 1.529 |
| C5-C6 | 1.499 |
| C6=C7 | 1.333 |
| C5-C8 | 1.521 |
| C8-C9 | 1.544 |
| C9-C10 | 1.544 |
| C10-C11 | 1.544 |
| C3-O12 | 1.422 |
| O12-C13 | 1.411 |
| C11-C8 | 1.547 |
| C1-H14 | 1.083 |
| C1-H15 | 1.081 |
| C2-H16 | 1.086 |
| C3-H17 | 1.098 |
| C4-H18 | 1.093 |
| C4-H19 | 1.093 |
| C5-H20 | 1.095 |
| C6-H21 | 1.087 |
| C7-H22 | 1.081 |
| C7-H23 | 1.083 |
| C8-H24 | 1.094 |
| C9-H25 | 1.087 |
| C9-H26 | 1.091 |
| C10-H27 | 1.087 |
| C10-H28 | 1.089 |
| C11-H29 | 1.088 |
| C11-H30 | 1.092 |
| C13-H31 | 1.095 |
| C13-H32 | 1.086 |
| C13-H33 | 1.092 |

| angle | value (degrees) |
| --- | --- |
| C1-C2-C3 | 124.1 |
| C2-C3-C4 | 111.9 |
| C2-C3-O12 | 110.9 |
| C4-C3-O12 | 106.1 |
| C3-C4-C5 | 114.0 |
| C4-C5-C6 | 111.8 |
| C4-C5-C8 | 110.0 |
| C6-C5-C8 | 109.9 |
| C5-C6-C7 | 124.8 |
| C5-C8-C9 | 118.5 |
| C5-C8-C11 | 118.7 |
| C9-C8-C11 | 88.2 |
| C8-C9-C10 | 88.3 |
| C9-C10-C11 | 88.3 |

### C=C[C@H](C[C@@H](C=C)C1CCC1)c1ccccc1

| bond | length (Å) |
| --- | --- |
| C1=C2 | 1.332 |
| C2-C3 | 1.503 |
| C3-C4 | 1.536 |
| C4-C5 | 1.530 |
| C5-C6 | 1.498 |
| C6=C7 | 1.333 |
| C5-C8 | 1.521 |
| C8-C9 | 1.545 |
| C9-C10 | 1.544 |
| C10-C11 | 1.544 |
| C3-C12 | 1.513 |
| C12:C13 | 1.393 |
| C13:C14 | 1.392 |
| C14:C15 | 1.389 |
| C15:C16 | 1.391 |
| C16:C17 | 1.390 |
| C11-C8 | 1.547 |
| C17:C12 | 1.397 |
| C1-H18 | 1.083 |
| C1-H19 | 1.081 |
| C2-H20 | 1.086 |
| C3-H21 | 1.093 |
| C4-H22 | 1.094 |
| C4-H23 | 1.094 |
| C5-H24 | 1.095 |
| C6-H25 | 1.088 |
| C7-H26 | 1.083 |
| C7-H27 | 1.081 |
| C8-H28 | 1.094 |
| C9-H29 | 1.087 |
| C9-H30 | 1.091 |
| C10-H31 | 1.089 |
| C10-H32 | 1.087 |
| C11-H33 | 1.092 |
| C11-H34 | 1.088 |
| C13-H35 | 1.083 |
| C14-H36 | 1.081 |
| C15-H37 | 1.081 |
| C16-H38 | 1.081 |
| C17-H39 | 1.082 |

| angle | value (degrees) |
| --- | --- |
| C1-C2-C3 | 124.4 |
| C2-C3-C4 | 111.0 |
| C2-C3-C12 | 110.5 |
| C4-C3-C12 | 111.3 |
| C3-C4-C5 | 113.7 |
| C4-C5-C6 | 111.4 |
| C4-C5-C8 | 110.1 |
| C6-C5-C8 | 110.3 |
| C5-C6-C7 | 124.8 |
| C5-C8-C9 | 118.8 |
| C5-C8-C11 | 118.4 |
| C9-C8-C11 | 88.2 |
| C8-C9-C10 | 88.3 |
| C9-C10-C11 | 88.3 |

### C=C[C@@H](C[C@@H](C=C)C1CCC1)c1ccccc1

| bond | length (Å) |
| --- | --- |
| C1=C2 | 1.333 |
| C2-C3 | 1.506 |
| C3-C4 | 1.529 |
| C4-C5 | 1.530 |
| C5-C6 | 1.498 |
| C6=C7 | 1.333 |
| C5-C8 | 1.521 |
| C8-C9 | 1.545 |
| C9-C10 | 1.544 |
| C10-C11 | 1.544 |
| C3-C12 | 1.516 |
| C12:C13 | 1.396 |
| C13:C14 | 1.389 |
| C14:C15 | 1.392 |
| C15:C16 | 1.389 |
| C16:C17 | 1.392 |
| C11-C8 | 1.548 |
| C17:C12 | 1.393 |
| C1-H18 | 1.080 |
| C1-H19 | 1.081 |
| C2-H20 | 1.085 |
| C3-H21 | 1.095 |
| C4-H22 | 1.094 |
| C4-H23 | 1.093 |
| C5-H24 | 1.095 |
| C6-H25 | 1.087 |
| C7-H26 | 1.083 |
| C7-H27 | 1.081 |
| C8-H28 | 1.094 |
| C9-H29 | 1.088 |
| C9-H30 | 1.091 |
| C10-H31 | 1.087 |
| C10-H32 | 1.089 |
| C11-H33 | 1.092 |
| C11-H34 | 1.088 |
| C13-H35 | 1.083 |
| C14-H36 | 1.081 |
| C15-H37 | 1.081 |
| C16-H38 | 1.081 |
| C17-H39 | 1.083 |

| angle | value (degrees) |
| --- | --- |
| C1-C2-C3 | 126.5 |
| C2-C3-C4 | 113.4 |
| C2-C3-C12 | 109.9 |
| C4-C3-C12 | 111.0 |
| C3-C4-C5 | 113.8 |
| C4-C5-C6 | 111.6 |
| C4-C5-C8 | 109.9 |
| C6-C5-C8 | 110.3 |
| C5-C6-C7 | 124.8 |
| C5-C8-C9 | 118.6 |
| C5-C8-C11 | 118.3 |
| C9-C8-C11 | 88.2 |
| C8-C9-C10 | 88.4 |
| C9-C10-C11 | 88.4 |

### C=C[C@H](C[C@@H](C=C)[C@H]1CO1)C(=O)O

| bond | length (Å) |
| --- | --- |
| C1=C2 | 1.331 |
| C2-C3 | 1.503 |
| C3-C4 | 1.536 |
| C4-C5 | 1.533 |
| C5-C6 | 1.500 |
| C6=C7 | 1.331 |
| C5-C8 | 1.509 |
| C8-C9 | 1.463 |
| C9-O10 | 1.432 |
| C3-C11 | 1.511 |
| C11=O12 | 1.203 |
| C11-O13 | 1.349 |
| O10-C8 | 1.424 |
| C1-H14 | 1.080 |
| C1-H15 | 1.082 |
| C2-H16 | 1.084 |
| C3-H17 | 1.089 |
| C4-H18 | 1.093 |
| C4-H19 | 1.091 |
| C5-H20 | 1.094 |
| C6-H21 | 1.086 |
| C7-H22 | 1.082 |
| C7-H23 | 1.080 |
| C8-H24 | 1.088 |
| C9-H25 | 1.083 |
| C9-H26 | 1.082 |
| O13-H27 | 0.966 |

| angle | value (degrees) |
| --- | --- |
| C1-C2-C3 | 123.4 |
| C2-C3-C4 | 110.6 |
| C2-C3-C11 | 110.2 |
| C4-C3-C11 | 110.4 |
| C3-C4-C5 | 114.5 |
| C4-C5-C6 | 109.9 |
| C4-C5-C8 | 110.8 |
| C6-C5-C8 | 110.0 |
| C5-C6-C7 | 124.3 |
| C5-C8-C9 | 122.2 |
| C5-C8-O10 | 116.2 |
| C9-C8-O10 | 59.5 |
| C8-C9-O10 | 58.9 |
| C9-O10-C8 | 61.6 |

### C=C[C@H](C[C@@H](C=C)[C@@H]1CO1)C(=O)O

| bond | length (Å) |
| --- | --- |
| C1=C2 | 1.331 |
| C2-C3 | 1.506 |
| C3-C4 | 1.530 |
| C4-C5 | 1.533 |
| C5-C6 | 1.500 |
| C6=C7 | 1.332 |
| C5-C8 | 1.507 |
| C8-C9 | 1.459 |
| C9-O10 | 1.433 |
| C3-C11 | 1.514 |
| C11=O12 | 1.205 |
| C11-O13 | 1.344 |
| O10-C8 | 1.433 |
| C1-H14 | 1.082 |
| C1-H15 | 1.080 |
| C2-H16 | 1.085 |
| C3-H17 | 1.089 |
| C4-H18 | 1.091 |
| C4-H19 | 1.093 |
| C5-H20 | 1.092 |
| C6-H21 | 1.086 |
| C7-H22 | 1.082 |
| C7-H23 | 1.080 |
| C8-H24 | 1.087 |
| C9-H25 | 1.083 |
| C9-H26 | 1.082 |
| O13-H27 | 0.965 |

| angle | value (degrees) |
| --- | --- |
| C1-C2-C3 | 124.0 |
| C2-C3-C4 | 110.1 |
| C2-C3-C11 | 108.3 |
| C4-C3-C11 | 110.9 |
| C3-C4-C5 | 115.1 |
| C4-C5-C6 | 110.0 |
| C4-C5-C8 | 111.3 |
| C6-C5-C8 | 109.6 |
| C5-C6-C7 | 124.2 |
| C5-C8-C9 | 121.2 |
| C5-C8-O10 | 116.2 |
| C9-C8-O10 | 59.4 |
| C8-C9-O10 | 59.4 |
| C9-O10-C8 | 61.2 |

### C=C[C@@H](C[C@@H](C=C)C(=O)O)[C@@H]1CO1

| bond | length (Å) |
| --- | --- |
| C1=C2 | 1.331 |
| C2-C3 | 1.499 |
| C3-C4 | 1.533 |
| C4-C5 | 1.528 |
| C5-C6 | 1.505 |
| C6=C7 | 1.331 |
| C5-C8 | 1.514 |
| C8=O9 | 1.204 |
| C8-O10 | 1.346 |
| C3-C11 | 1.506 |
| C11-C12 | 1.460 |
| C12-O13 | 1.433 |
| O13-C11 | 1.425 |
| C1-H14 | 1.080 |
| C1-H15 | 1.082 |
| C2-H16 | 1.087 |
| C3-H17 | 1.093 |
| C4-H18 | 1.093 |
| C4-H19 | 1.092 |
| C5-H20 | 1.090 |
| C6-H21 | 1.085 |
| C7-H22 | 1.082 |
| C7-H23 | 1.080 |
| O10-H24 | 0.966 |
| C11-H25 | 1.087 |
| C12-H26 | 1.082 |
| C12-H27 | 1.083 |

| angle | value (degrees) |
| --- | --- |
| C1-C2-C3 | 124.5 |
| C2-C3-C4 | 111.6 |
| C2-C3-C11 | 110.6 |
| C4-C3-C11 | 109.2 |
| C3-C4-C5 | 113.1 |
| C4-C5-C6 | 111.1 |
| C4-C5-C8 | 109.9 |
| C6-C5-C8 | 107.8 |
| C5-C6-C7 | 123.8 |
| C5-C8-O9 | 125.1 |
| C5-C8-O10 | 112.2 |
| O9-C8-O10 | 122.7 |
| C3-C11-C12 | 121.0 |
| C3-C11-O13 | 116.5 |